Enthalpies of homolysis, calculated (isolated molecules, 298.15 K, ±0.6 kcal/mol)

ClCC=Cc1cccc(-c2ccccc2)c1

bond	radicals formed	enthalpy of homolysis (kcal/mol)
C-C	ClCC=Cc1c[c]ccc1 + [c]1ccccc1	118.2
C-C	[CH]=CCCl + [c]1cccc(-c2ccccc2)c1	117.3
C-H	ClCC=Cc1cccc(-c2cc[c]cc2)c1 + [H]	113.0
C-H	ClCC=Cc1cc[c]c(-c2ccccc2)c1 + [H]	112.9
C-H	ClCC=Cc1c[c]cc(-c2ccccc2)c1 + [H]	112.7
C-H	ClCC=Cc1cccc(-c2c[c]ccc2)c1 + [H]	112.6
C-H	ClCC=Cc1[c]ccc(-c2ccccc2)c1 + [H]	112.5
C-H	ClCC=Cc1cccc(-c2[c]cccc2)c1 + [H]	112.5
C-H	ClCC=Cc1[c]c(-c2ccccc2)ccc1 + [H]	112.0
C-H	ClC[C]=Cc1cccc(-c2ccccc2)c1 + [H]	108.4
C-H	ClCC=[C]c1cccc(-c2ccccc2)c1 + [H]	104.5
C-C	[CH2]Cl + [CH]=Cc1cccc(-c2ccccc2)c1	100.5
C-H	Cl[CH]C=Cc1cccc(-c2ccccc2)c1 + [H]	80.6
C-Cl	[Cl] + [CH2]C=Cc1cccc(-c2ccccc2)c1	65.2

ClCC=Cc1cccc(Br)c1

bond	radicals formed	enthalpy of homolysis (kcal/mol)
C-C	[CH]=CCCl + Brc1c[c]ccc1	117.2
C-H	ClCC=Cc1cc[c]c(Br)c1 + [H]	114.4
C-H	ClCC=Cc1[c]c(Br)ccc1 + [H]	113.4
C-H	ClCC=Cc1c[c]cc(Br)c1 + [H]	112.8
C-H	ClCC=Cc1[c]ccc(Br)c1 + [H]	112.8
C-H	ClC[C]=Cc1cccc(Br)c1 + [H]	108.2
C-H	ClCC=[C]c1cccc(Br)c1 + [H]	104.5
C-C	[CH2]Cl + [CH]=Cc1cccc(Br)c1	99.3
C-Br	ClCC=Cc1c[c]ccc1 + [Br]	82.1
C-H	Cl[CH]C=Cc1cccc(Br)c1 + [H]	79.9
C-Cl	[Cl] + [CH2]C=Cc1cccc(Br)c1	65.0

ClCC=Cc1cccc(Cl)c1

bond	radicals formed	enthalpy of homolysis (kcal/mol)
C-C	[CH]=CCCl + Clc1c[c]ccc1	117.2
C-H	ClCC=Cc1cc[c]c(Cl)c1 + [H]	114.8
C-H	ClCC=Cc1[c]c(Cl)ccc1 + [H]	114.8
C-H	ClCC=Cc1c[c]cc(Cl)c1 + [H]	112.9
C-H	ClCC=Cc1[c]ccc(Cl)c1 + [H]	112.8
C-H	ClC[C]=Cc1cccc(Cl)c1 + [H]	108.2
C-H	ClCC=[C]c1cccc(Cl)c1 + [H]	104.5
C-C	[CH2]Cl + [CH]=Cc1cccc(Cl)c1	99.3
C-Cl	ClCC=Cc1c[c]ccc1 + [Cl]	96.8
C-H	Cl[CH]C=Cc1cccc(Cl)c1 + [H]	79.7
C-Cl	[Cl] + [CH2]C=Cc1cccc(Cl)c1	64.8

FC(F)(F)c1cccc(C=CCBr)c1

bond	radicals formed	enthalpy of homolysis (kcal/mol)
C-F	[F] + F[C](F)c1cccc(C=CCBr)c1	119.4
C-C	FC(F)(F)c1c[c]ccc1 + [CH]=CCBr	117.8
C-H	FC(F)(F)c1[c]ccc(C=CCBr)c1 + [H]	114.6
C-H	FC(F)(F)c1[c]c(C=CCBr)ccc1 + [H]	113.6
C-H	FC(F)(F)c1c[c]cc(C=CCBr)c1 + [H]	113.3
C-H	FC(F)(F)c1cc[c]c(C=CCBr)c1 + [H]	112.5
C-C	F[C](F)F + BrCC=Cc1c[c]ccc1	110.2
C-H	FC(F)(F)c1cccc(C=[C]CBr)c1 + [H]	107.1
C-H	FC(F)(F)c1cccc([C]=CCBr)c1 + [H]	104.8
C-C	[CH]=Cc1cccc(C(F)(F)F)c1 + [CH2]Br	101.0
C-H	FC(F)(F)c1cccc(C=C[CH]Br)c1 + [H]	81.5
C-Br	[CH2]C=Cc1cccc(C(F)(F)F)c1 + [Br]	51.8